Relaxed molecules: calculated positions (Å); atoms in no particular order

atom x y z
H1 -1.920 0.460 0.993
C2 -0.547 -0.821 -1.565
O3 -1.875 0.001 0.147
C4 0.772 -1.237 -2.033
C5 0.621 1.259 1.502
H6 -0.912 -0.001 -2.180
N7 0.235 -2.285 1.501
H8 1.394 0.608 -0.350
H9 1.115 0.508 2.116
H10 0.002 1.698 -0.480
N11 1.833 -1.535 -2.379
C12 0.417 0.852 0.066
F13 1.344 2.398 1.548
C14 -0.534 -0.338 -0.108
F15 -0.590 1.531 2.089
H16 -1.250 -1.648 -1.649
C17 -0.106 -1.448 0.781

Bonds of each atom but hydrogen, with their lengths:
C2: C4 1.460, H6 1.088, C14 1.535, H16 1.089
O3: H1 0.964, C14 1.406
C4: C2 1.460, N11 1.155
C5: H9 1.089, C12 1.506, F13 1.350, F15 1.373
N7: C17 1.156
N11: C4 1.155
C12: C5 1.506, H8 1.090, H10 1.089, C14 1.533
F13: C5 1.350
C14: C2 1.535, O3 1.406, C12 1.533, C17 1.485
F15: C5 1.373
C17: N7 1.156, C14 1.485

Triple bonds: C4#N11, N7#C17

SMILES: N#CC[C@@](O)(C#N)CC(F)F

Atoms in the order of the SMILES: N11, C4, C2, C14, O3, C17, N7, C12, C5, F15, F13

atom x y z
C1 -0.446 0.988 -0.484
C2 0.931 -0.202 1.265
C3 0.405 0.905 0.715
H4 1.590 -2.735 2.329
C5 -0.970 0.387 -2.772
C6 -1.543 1.856 -0.490
C7 -0.161 0.266 -1.647
H8 0.623 1.853 1.196
H9 -3.202 2.643 -1.594
H10 -0.263 -1.609 0.098
H11 1.411 -0.567 3.330
H12 -1.762 2.436 0.398
C13 -2.354 1.973 -1.611
H14 0.711 -0.374 -1.677
C15 1.023 -2.784 1.410
H16 -2.697 1.330 -3.632
C17 0.609 -1.550 0.737
H18 2.107 0.914 2.663
H19 -0.731 -0.176 -3.664
H20 2.784 -0.658 2.231
O21 1.719 -2.333 0.249
C22 1.857 -0.120 2.440
H23 0.428 -3.679 1.268
C24 -2.071 1.235 -2.757

Bonds of each atom but hydrogen, with their lengths:
C1: C3 1.473, C6 1.399, C7 1.398
C2: C3 1.343, C17 1.483, C22 1.498
C3: C1 1.473, C2 1.343, H8 1.085
C5: C7 1.391, H19 1.082, C24 1.390
C6: C1 1.399, H12 1.083, C13 1.389
C7: C1 1.398, C5 1.391, H14 1.082
C13: C6 1.389, H9 1.081, C24 1.392
C15: H4 1.081, C17 1.465, O21 1.427, H23 1.084
C17: C2 1.483, H10 1.083, C15 1.465, O21 1.443
O21: C15 1.427, C17 1.443
C22: C2 1.498, H11 1.091, H18 1.087, H20 1.092
C24: C5 1.390, C13 1.392, H16 1.080

Double bond: C2=C3
Aromatic bonds: C1:C6, C1:C7, C5:C7, C5:C24, C6:C13, C13:C24

C2=C3 Z: C17 and C1 on the same side

SMILES: C/C(=C/c1ccccc1)[C@@H]1CO1

Atoms in the order of the SMILES: C22, C2, C3, C1, C6, C13, C24, C5, C7, C17, C15, O21

atom x y z
H1 -1.043 -0.796 -2.494
H2 1.905 -3.691 2.624
F3 -1.395 3.353 -4.989
H4 -0.065 2.288 0.313
H5 0.743 -3.433 0.590
F6 -3.236 3.509 -3.894
H7 2.602 -2.692 4.852
C8 0.181 -2.616 1.062
C9 2.287 -2.108 3.995
C10 -0.900 2.946 -1.546
C11 -1.901 3.561 -3.766
C12 -0.458 1.982 -0.648
C13 1.385 -2.819 3.042
C14 -1.014 0.248 -2.212
C15 2.705 -0.853 3.847
H16 -0.851 3.993 -1.291
C17 -0.050 -0.350 0.039
H18 0.504 -3.199 3.578
C19 -1.455 1.200 -3.113
F20 -1.592 4.813 -3.416
H21 -1.832 0.901 -4.081
H22 -0.687 -3.075 1.557
H23 -0.884 -2.108 -0.775
O24 0.983 -1.956 2.007
C25 -0.515 0.622 -0.958
H26 3.359 -0.398 4.575
H27 0.517 0.051 0.869
H28 2.398 -0.264 2.995
C29 -0.294 -1.663 0.018
C30 -1.400 2.553 -2.779

Bonds of each atom but hydrogen, with their lengths:
F3: C11 1.340
F6: C11 1.342
C8: H5 1.098, H22 1.100, O24 1.404, C29 1.491
C9: H7 1.084, C13 1.492, C15 1.331
C10: C12 1.390, H16 1.079, C30 1.387
C11: F3 1.340, F6 1.342, F20 1.336, C30 1.497
C12: H4 1.082, C10 1.390, C25 1.396
C13: H2 1.098, C9 1.492, H18 1.099, O24 1.406
C14: H1 1.082, C19 1.383, C25 1.400
C15: C9 1.331, H26 1.079, H28 1.080
C17: C25 1.468, H27 1.082, C29 1.336
C19: C14 1.383, H21 1.081, C30 1.395
F20: C11 1.336
O24: C8 1.404, C13 1.406
C25: C12 1.396, C14 1.400, C17 1.468
C29: C8 1.491, C17 1.336, H23 1.084
C30: C10 1.387, C11 1.497, C19 1.395

Double bonds: C9=C15, C17=C29
Aromatic bonds: C10:C12, C10:C30, C12:C25, C14:C19, C14:C25, C19:C30

C29=C17 E: C8 and C25 on opposite sides

SMILES: C=CCOC/C=C/c1ccc(C(F)(F)F)cc1

Atoms in the order of the SMILES: C15, C9, C13, O24, C8, C29, C17, C25, C12, C10, C30, C11, F3, F6, F20, C19, C14